## Geometry, computed (gas phase, Å, at the energy minimum)

### OB(O)/C=C/[C@H]1C[C@H]1c1cccs1, C9H11BO2S

24
OB(O)/C=C/[C@H]1C[C@H]1c1cccs1 C9H11BO2S
O -0.90 2.48 3.84
B -0.62 1.51 2.92
O -0.69 0.20 3.34
C -0.25 1.94 1.47
C 0.25 1.11 0.55
C 0.61 1.48 -0.82
C 1.81 0.82 -1.47
C 0.43 0.46 -1.94
C -0.12 -0.88 -1.65
C 0.54 -2.05 -1.42
C -0.33 -3.14 -1.13
C -1.65 -2.77 -1.14
S -1.83 -1.10 -1.49
H -1.13 2.10 4.69
H -0.55 -0.43 2.63
H -0.38 2.98 1.20
H 0.41 0.06 0.80
H 0.42 2.51 -1.09
H 2.42 1.42 -2.12
H 2.33 0.09 -0.88
H 0.12 0.89 -2.89
H 1.61 -2.14 -1.47
H -0.00 -4.15 -0.94
H -2.51 -3.38 -0.97

Rotational constants (GHz): 1.040, 0.403, 0.336

### OB(O)/C=C\[C@H]1C[C@H]1c1cccs1, C9H11BO2S

24
OB(O)/C=C\[C@H]1C[C@H]1c1cccs1 C9H11BO2S
O -0.04 0.89 -3.55
B 0.53 -0.34 -3.38
O 1.14 -0.89 -4.47
C 0.50 -1.08 -2.01
C -0.10 -0.69 -0.87
C -0.88 0.54 -0.66
C -2.06 0.48 0.27
C -0.83 1.22 0.70
C 0.01 0.68 1.79
C -0.35 -0.13 2.84
C 0.73 -0.46 3.69
C 1.91 0.11 3.28
S 1.69 1.03 1.85
H 0.08 1.19 -4.45
H 1.51 -1.76 -4.30
H 1.03 -2.03 -1.95
H -0.01 -1.33 0.01
H -0.95 1.20 -1.51
H -2.26 -0.47 0.75
H -2.94 1.06 0.01
H -0.88 2.30 0.65
H -1.37 -0.47 2.99
H 0.65 -1.08 4.57
H 2.88 0.03 3.74

Rotational constants (GHz): 1.415, 0.344, 0.314